## Conformers of C[C@H](c1nncs1)c1cc(O)cc(F)c1OC1(F)CCCCC1, computed (gas phase, atoms numbered as in the SMILES, hydrogens last, from a machine-learned potential, ±0.4 kJ/mol)

conformer: shape | ΔE (kJ/mol)
1: C1-C2-C3-N4 -25°; C1-C2-C8-C9 59°; C9-C10-O11-H30 2°; C13-C15-O16-C17 -84°; C15-O16-C17-F18 65°; O16 on C17 equatorial; F18 on C17 axial | 0.0
2: C1-C2-C3-N4 -158°; C1-C2-C8-C9 -117°; C9-C10-O11-H30 -2°; C13-C15-O16-C17 -79°; C15-O16-C17-F18 -114°; O16 on C17 equatorial; F18 on C17 axial | 1.8
3: C1-C2-C3-N4 -158°; C1-C2-C8-C9 -115°; C9-C10-O11-H30 -178°; C13-C15-O16-C17 -77°; C15-O16-C17-F18 -116°; O16 on C17 equatorial; F18 on C17 axial | 3.0
4: C1-C2-C3-N4 -15°; C1-C2-C8-C9 36°; C9-C10-O11-H30 179°; C13-C15-O16-C17 -79°; C15-O16-C17-F18 89°; O16 on C17 equatorial; F18 on C17 axial | 3.4
5: C1-C2-C3-N4 -5°; C1-C2-C8-C9 -117°; C9-C10-O11-H30 179°; C13-C15-O16-C17 -83°; C15-O16-C17-F18 -48°; O16 on C17 equatorial; F18 on C17 axial | 5.3